# Reaction enthalpies from bond strengths (computed, isolated molecules, 298.15 K, bond dissociation enthalpies in kJ/mol, ±3 kJ/mol)

Nc1c(F)ncc(OCOC(F)(F)F)c1CCO + Cl → OCCl + Cc1c(OCOC(F)(F)F)cnc(F)c1N; broken C-C in Nc1c(F)ncc(OCOC(F)(F)F)c1CCO 317, Cl-H in Cl 431; formed C-Cl in OCCl 348, C-H in Cc1c(OCOC(F)(F)F)cnc(F)c1N 375; ΔH 748 - 723 = 25 kJ/mol